# Conformers of NC/C=N\OC(=O)Cc1ccc(Cl)cc1, calculated (gas phase, atoms numbered as in the SMILES, hydrogens last, ±0.4 kJ/mol)

conformer	shape	relative energy (kJ/mol)
1	H16-N1-C2-C3 63°; N1-C2-C3-N4 70°; C3-N4-O5-C6 -175°; N4-O5-C6-O7 -1°; O5-C6-C8-C9 -71°	0.0
2	H16-N1-C2-C3 58°; N1-C2-C3-N4 68°; C3-N4-O5-C6 -169°; N4-O5-C6-O7 -2°; O5-C6-C8-C9 -56°	0.8
3	H16-N1-C2-C3 -58°; N1-C2-C3-N4 -67°; C3-N4-O5-C6 173°; N4-O5-C6-O7 178°; O5-C6-C8-C9 -75°	1.3
4	H16-N1-C2-C3 -57°; N1-C2-C3-N4 -66°; C3-N4-O5-C6 170°; N4-O5-C6-O7 177°; O5-C6-C8-C9 -74°	1.3
5	H16-N1-C2-C3 172°; N1-C2-C3-N4 74°; C3-N4-O5-C6 172°; N4-O5-C6-O7 177°; O5-C6-C8-C9 -75°	2.5